Electron affinities of radicals (calculated, isolated molecules, 298.15 K, from a machine-learned potential, ±0.02 eV)

radical	anion	electron affinity (eV)
[NH]CC(N)CF	[NH-]CC(N)CF	1.181
[NH]C(CN)CF	[NH-]C(CN)CF	1.359
C1CC(C2CN=N[N]2)C1	C1CC(C2CN=N[N-]2)C1	2.143
[O]CC=Cc1cccs1	[O-]CC=Cc1cccs1	2.218
[C]#CC1=CC(OC)C1	[C-]#CC1=CC(OC)C1	3.306